# Isomers (calculated, gas phase, 298.15 K)

## C5H8BBrO2S (±0.8 kJ/mol)

isomer                    enthalpy above the lowest of these (kJ/mol)
C=C[C@@H](Br)S/C=C\B(O)O  0.0
C=C[C@@H](Br)S/C=C/B(O)O  0.7

## C9H12N2O (±0.9 kJ/mol)

isomer                 enthalpy above the lowest of these (kJ/mol)
CN(C)c1cccc(/C=N/O)c1  0.0
CN(C)c1cccc(/C=N\O)c1  9.4

## C8H16N2S (±0.9 kJ/mol)

isomer                     enthalpy above the lowest of these (kJ/mol)
C1C[C@@H]2CSCN[C@H]2CCN1   0.0
C1C[C@@H]2CSCN[C@@H]2CCN1  13.5

## C7H14S (±0.8 kJ/mol)

isomer                  enthalpy above the lowest of these (kJ/mol)
CC(C)[C@@H]1CC[C@H]1S   0.0
CC(C)[C@@H]1CC[C@@H]1S  4.8

## C9H9ClN2O (±2 kJ/mol)

isomer                       enthalpy above the lowest of these (kJ/mol)
N#C[C@@](N)(O)Cc1ccc(Cl)cc1  0.0
N#C[C@@](N)(CO)c1ccc(Cl)cc1  17.3
N#C[C@@](N)(CCl)Oc1ccccc1    47.8

## C4H8NO3P (±0.8 kJ/mol)

isomer                            enthalpy above the lowest of these (kJ/mol)
CP(C)[C@@H]1O[C@H]1[N+](=O)[O-]   0.0
CP(C)[C@@H]1O[C@@H]1[N+](=O)[O-]  11.5

## C8H17NO (±0.8 kJ/mol)

isomer                    enthalpy above the lowest of these (kJ/mol)
CO[C@@H]1CCCC[C@@H](N)C1  0.0
CO[C@@H]1CCCC[C@H](N)C1   1.6

## C17H23N3O2S2 (±1.4 kJ/mol)

isomer                                               enthalpy above the lowest of these (kJ/mol)
NC[C@@]12CNCO[C@@H]1C[C@@H](C(=O)Nc1cccc3c1CCCS3)S2  0.0
NC[C@@]12CNCO[C@@H]1C[C@H](C(=O)Nc1cccc3c1CCCS3)S2   2.9
NC[C@@]12CNCO[C@H]1C[C@@H](C(=O)Nc1cccc3c1CCCS3)S2   10.4
NC[C@@]12CNCO[C@H]1C[C@H](C(=O)Nc1cccc3c1CCCS3)S2    15.6